# Calculated acidities of C#Cc1cccc(C(=O)NCN)c1 (gas phase, 298.15 K, machine-learned potential, ±0.6 kcal/mol)

ion formed: atom, deprotonation enthalpy (kcal/mol)
C#Cc1cccc(C(=O)[N-]CN)c1: N, 347.1
[C-]#Cc1cccc(C(=O)NCN)c1: C, 364.7
C#Cc1cccc(C(=O)NC[NH-])c1: N, 379.3